Geometry (computed, isolated molecules, Å, at the energy minimum):

19
C7H8O4
H -2.7238 -1.5876 0.0272
C -1.7702 0.1331 -0.7880
H 0.1687 -0.1065 2.1053
C 2.5791 0.0389 0.3440
C 1.7824 1.1996 -0.0910
H 4.3487 -0.4907 0.5979
H 0.0464 -0.9292 -0.2669
H -3.5086 -0.9178 -1.4272
C -0.4557 0.0096 -0.0208
O 2.1510 -1.0359 0.6969
O 3.8968 0.3098 0.3026
H -1.9897 -1.8390 -1.5545
C 0.4558 1.1696 -0.2702
O -1.8416 -0.1093 1.9569
H 2.3353 2.1031 -0.3002
H -0.0437 2.0670 -0.6118
C -2.5590 -1.1329 -0.9484
C -0.7367 -0.0781 1.4813
O -2.1352 1.1961 -1.2332
SMILES: CC(=O)[C@H](C=O)/C=C\C(=O)O